Geometry (calculated, isolated molecules, Å, at the energy minimum)

**CN(C)c1onc2c1C[C@@H]([N+](=O)[O-])S[C@@]2(Br)NC(=O)O, C9H11BrN4O5S**

Rotational constants (GHz): 0.316, 0.213, 0.158

31
C9H11BrN4O5S
O 2.274 2.504 3.550
C -3.188 -2.339 -1.234
C -1.454 -1.581 -2.795
C -0.114 -0.011 1.014
C 0.732 0.333 -1.399
H -2.201 -1.814 -3.549
H -2.781 -3.328 -1.005
O 0.458 2.306 4.880
O -1.931 -1.104 0.734
N -1.111 -0.508 1.695
H -0.426 0.910 3.236
N -2.137 -1.375 -1.532
C 1.168 2.082 3.757
Br 2.316 -0.704 2.272
C 0.974 0.718 1.740
N 0.425 1.329 2.889
H -3.777 -1.998 -0.391
S 1.770 1.939 0.662
H -3.831 -2.414 -2.107
N 2.862 1.475 -1.738
H 1.010 -0.402 -2.153
H 2.594 -0.066 -0.367
C 2.011 0.787 -0.711
O 3.019 2.680 -1.648
H 0.287 1.194 -1.905
O 3.309 0.759 -2.619
C -1.395 -0.917 -0.487
H -0.733 -2.404 -2.748
C -0.207 -0.230 -0.379
H 1.017 2.857 5.439
H -0.941 -0.675 -3.103

**CN(C)c1onc2c1C[C@@H]([N+](=O)[O-])S[C@]2(Br)NC(=O)O, C9H11BrN4O5S**

Rotational constants (GHz): 0.384, 0.213, 0.172

31
C9H11BrN4O5S
N 0.514 0.971 2.973
N 2.253 -2.160 -0.121
C -0.968 0.666 -1.184
H -3.106 1.320 -3.593
O 1.641 -0.175 4.595
C -0.282 -0.210 -0.384
C 0.167 0.619 0.664
O -0.933 1.903 -0.649
O 3.148 -2.741 0.459
C 0.869 -2.228 0.525
C 0.975 0.225 1.859
C -2.450 1.651 -2.791
Br 2.879 0.706 1.435
H 0.735 -3.295 0.701
C 1.001 0.778 4.234
H -0.004 -2.082 -1.408
H -3.054 2.028 -1.972
O 2.355 -1.557 -1.177
C -0.201 -1.698 -0.410
H -1.817 2.461 -3.163
H -1.149 -2.124 -0.075
H -0.360 -0.976 -3.060
N -1.671 0.504 -2.348
H 0.969 1.585 5.908
H 0.118 1.872 2.749
N -0.219 1.865 0.546
O 0.630 1.798 5.031
S 0.879 -1.561 2.195
H -1.678 -0.539 -4.151
C -0.955 -0.152 -3.437
H -0.287 0.548 -3.950

**CN(C)c1sc(S)nc1C(N)=O, C6H9N3OS2**

Rotational constants (GHz): 0.967, 0.591, 0.379

21
C6H9N3OS2
H -1.394 -0.404 -2.670
H 2.320 -1.154 2.400
N -1.381 0.001 -0.618
H -2.946 0.062 -1.971
N 1.376 -1.348 2.678
H 1.175 -1.912 3.481
C -0.016 0.001 -0.471
H -2.078 1.758 0.327
C 0.359 -1.084 1.822
S 4.042 0.533 -1.338
H -1.836 0.339 1.394
O -0.799 -1.399 2.052
C 0.787 -0.390 0.584
C -2.164 0.669 0.416
H -3.207 0.385 0.291
H -1.714 1.300 -2.267
N 2.141 -0.187 0.402
H 3.796 1.640 -2.048
S 1.015 0.613 -1.749
C -1.877 0.259 -1.956
C 2.402 0.317 -0.759